**Computed heats of reaction (isolated molecules, 298.15 K, machine-learned potential, ±3 kJ/mol)**

reaction	heat of reaction (kJ/mol)
CC(=O)OCC(=O)CC=O + O = CC(=O)OCC(=O)CC(O)O	-42.7
CC(=O)OCC(=O)CC=O + C = C=O + CCC(=O)COC(C)=O	34.7
CC(=O)NC(O)C(=O)OCN(C)C + C = CC(=O)NCO + CC(=O)OCN(C)C	13.9
CC(=O)NC(O)C(=O)OCN(C)C + O = CC(=O)NC(O)C(=O)O + CN(C)CO	9.7
CC(CCS(C)(=O)=O)C(N)=O + C = CC(C)C(N)=O + CCS(C)(=O)=O	26.7
CC(CCS(C)(=O)=O)C(N)=O + C = CCC(N)=O + CCCS(C)(=O)=O	31.7
CC(=O)C(C)(C)CS + ClCl = CC(=O)C(C)(C)C(S)Cl + Cl	-111.2
CC(=O)C(C)(C)CS + O = CC(O)(O)C(C)(C)CS	-13.5
NC(=O)c1cccnc1-c1ccccc1 + O[N+](=O)[O-] = NC(=O)c1cccnc1-c1cccc([N+](=O)[O-])c1 + O	-124.9
NC(=O)c1cccnc1-c1ccccc1 + C = Cc1cccnc1-c1ccccc1 + NC=O	31.7
COC(=O)N1CCC(N(C)C)C1 + O = CN(C)C1CCN(C(=O)O)C1 + CO	16.9
COC(=O)N1CCC(N(C)C)C1 + ClCl = COC(=O)N1CC(N(C)C)CC1Cl + Cl	-138.2
Sc1cccc(C2CC2)c1 + [H][H] = CCCc1cccc(S)c1	-149.5
Sc1cccc(C2CC2)c1 + ClCl = Sc1cccc(C2(Cl)CC2)c1 + Cl	-117.5
CC(=O)CC=NCCc1ccccc1 + NO = CC(CC=NCCc1ccccc1)=NO + O	-48.0
CC(=O)CC=NCCc1ccccc1 + [H][H] = CC(O)CC=NCCc1ccccc1	-72.5
NCCOC(=O)NCCl + ClCl = NCC(Cl)OC(=O)NCCl + Cl	-129.2
NCCOC(=O)NCCl + O = NCCO + O=C(O)NCCl	9.8
FC(F)(F)OC1COCC1Cl + ClCl = FC(F)(F)OC1COCC1(Cl)Cl + Cl	-103.3
FC(F)(F)OC1COCC1Cl = FC(F)(F)OC1C=COC1 + Cl	35.7
N#CN1CCC(O)C1 + O = NC(=O)N1CCC(O)C1	-132.8
N#CN1CCC(O)C1 + ClCl = N#CN1CCC(O)(Cl)C1 + Cl	-136.8